**Computed vibrations of O=C(NC1CCCCC1)[C@H]1CCCN1, C11H20N2O (isolated molecules, harmonic)**

Harmonic vibrations (cm^-1): 20, 33, 47, 69, 81, 168, 207, 232, 258, 274, 340, 354, 435, 440, 467, 497, 524, 576, 618, 639, 708, 763, 800, 812, 833, 858, 869, 882, 908, 923, 930, 940, 944, 956, 989, 1028, 1051, 1057, 1072, 1081, 1094, 1128, 1131, 1149, 1182, 1192, 1218, 1221, 1244, 1249, 1285, 1290, 1296, 1301, 1314, 1331, 1338, 1352, 1363, 1372, 1373, 1386, 1388, 1392, 1414, 1460, 1487, 1491, 1494, 1497, 1498, 1506, 1511, 1520, 1557, 1731, 3005, 3014, 3018, 3024, 3026, 3038, 3048, 3049, 3073, 3077, 3078, 3078, 3082, 3083, 3091, 3106, 3116, 3132, 3529, 3568
Zero-point energy: 194.0 kcal/mol
Entropy at 298.15 K (vibrations below 60 cm^-1 counted as 60): 484.7 J/(mol K)
Rotational constants (GHz): 1.673, 0.321, 0.294